Heats of reaction, calculated (isolated molecules, 298.15 K, ±1.8 to 4 kJ/mol)

{"reaction": "O=S(=O)(CCl)c1cccnn1 + Cl (hydrogen chloride) = CS(=O)(=O)c1cccnn1 + ClCl (chlorine)", "type": "reverse of the chlorination of a saturated carbon", "reaction_enthalpy_kj_per_mol": 95.9}
{"reaction": "CS(=O)(=O)c1nnccc1Cl + Cl (hydrogen chloride) = CS(=O)(=O)c1cccnn1 + ClCl (chlorine)", "type": "reverse of the chlorination of the aromatic ring", "reaction_enthalpy_kj_per_mol": 104.0}
{"reaction": "NCC(Br)CP = NCC=CP + Br (hydrogen bromide)", "type": "reverse of the addition of hydrogen bromide to the C=C bond", "reaction_enthalpy_kj_per_mol": 80.7}
{"reaction": "NCC(O)CP = NCC=CP + O (water)", "type": "reverse of the addition of water to the C=C bond", "reaction_enthalpy_kj_per_mol": 53.2}
{"reaction": "NCC(O)(Cl)Cl + Cl (hydrogen chloride) = NCC(O)Cl + ClCl (chlorine)", "type": "reverse of the chlorination of a saturated carbon", "reaction_enthalpy_kj_per_mol": 116.4}
{"reaction": "CCN (ethylamine) + OCCl = NCC(O)Cl + C (methane)", "type": "reverse of the exchange of groups with methane", "reaction_enthalpy_kj_per_mol": -47.8}
{"reaction": "C#CCCC(Cl)OC(C)=O + Cl (hydrogen chloride) = C#CCCCOC(C)=O + ClCl (chlorine)", "type": "reverse of the chlorination of a saturated carbon", "reaction_enthalpy_kj_per_mol": 128.4}
{"reaction": "C#CC (propyne) + CCCOC(C)=O = C#CCCCOC(C)=O + C (methane)", "type": "reverse of the exchange of groups with methane", "reaction_enthalpy_kj_per_mol": -9.9}
{"reaction": "NCC1C=CC=CC(Br)C1 = NCC1C=CC=CC=C1 + Br (hydrogen bromide)", "type": "reverse of the addition of hydrogen bromide to the C=C bond", "reaction_enthalpy_kj_per_mol": 47.1}
{"reaction": "NCC1C=CC=CCC1O = NCC1C=CC=CC=C1 + O (water)", "type": "reverse of the addition of water to the C=C bond", "reaction_enthalpy_kj_per_mol": 24.4}
{"reaction": "NC(=O)CC(=O)OCCc1ccccc1 = N#CCC(=O)OCCc1ccccc1 + O (water)", "type": "reverse of the addition of water to the C≡N bond", "reaction_enthalpy_kj_per_mol": 92.8}
{"reaction": "CCC#N + O=COCCc1ccccc1 = N#CCC(=O)OCCc1ccccc1 + C (methane)", "type": "reverse of the exchange of groups with methane", "reaction_enthalpy_kj_per_mol": -23.7}
{"reaction": "CN(CCl)c1ccc2nc(Cl)[nH]c2c1 + Cl (hydrogen chloride) = CN(C)c1ccc2nc(Cl)[nH]c2c1 + ClCl (chlorine)", "type": "reverse of the chlorination of a saturated carbon", "reaction_enthalpy_kj_per_mol": 142.9}
{"reaction": "CN(C)c1ccc2nc(Cl)[nH]c2c1[N+](=O)[O-] + O (water) = CN(C)c1ccc2nc(Cl)[nH]c2c1 + O[N+](=O)[O-] (nitric acid)", "type": "reverse of the nitration of the aromatic ring with nitric acid", "reaction_enthalpy_kj_per_mol": 119.7}
{"reaction": "N#Cc1cccc2ccc(OCCl)cc12 + Cl (hydrogen chloride) = COc1ccc2cccc(C#N)c2c1 + ClCl (chlorine)", "type": "reverse of the chlorination of a saturated carbon", "reaction_enthalpy_kj_per_mol": 121.2}
{"reaction": "C#N (hydrogen cyanide) + COc1ccc2cccc(C)c2c1 = COc1ccc2cccc(C#N)c2c1 + C (methane)", "type": "reverse of the exchange of groups with methane", "reaction_enthalpy_kj_per_mol": -43.9}